Computed positions (Å), relaxed molecules. Atoms in the order of the SMILES, hydrogens last

# O=C1OC[C@H](CCl)[C@@H]1O

atom x y z
O1 0.041 2.726 0.272
C2 0.165 1.560 0.514
O3 1.317 0.973 0.874
C4 1.117 -0.459 0.973
C5 -0.139 -0.759 0.153
C6 0.152 -0.905 -1.329
Cl7 1.120 -2.374 -1.631
C8 -0.934 0.515 0.423
O9 -1.879 0.842 -0.553
H10 0.987 -0.713 2.023
H11 2.009 -0.939 0.585
H12 -0.642 -1.652 0.515
H13 -0.767 -0.999 -1.895
H14 0.721 -0.062 -1.715
H15 -1.396 0.443 1.417
H16 -1.874 1.803 -0.628

# C=C(C)[C@H]1CC[C@H]1C(C)=O

atom x y z
C1 -2.196 -0.235 0.089
C2 -1.188 -0.071 -0.772
C3 -1.103 -0.852 -2.051
C4 -0.060 0.882 -0.529
C5 -0.137 2.019 0.506
C6 1.362 1.800 0.803
C7 1.249 0.385 0.206
C8 0.928 -0.670 1.239
C9 1.034 -2.103 0.792
O10 0.585 -0.379 2.366
H11 -2.260 0.329 1.007
H12 -2.984 -0.949 -0.112
H13 -1.197 -0.185 -2.910
H14 -1.883 -1.608 -2.113
H15 -0.133 -1.347 -2.145
H16 0.264 1.296 -1.488
H17 -0.732 1.737 1.371
H18 -0.457 2.990 0.142
H19 1.669 1.853 1.843
H20 1.998 2.434 0.187
H21 2.048 0.035 -0.446
H22 0.703 -2.765 1.586
H23 0.427 -2.262 -0.100
H24 2.068 -2.329 0.529